Calculated electron affinities of radicals (gas phase, 298.15 K, ±1.9 kJ/mol)

{"radical": "[NH]Cc1cncs1", "anion": "[NH-]Cc1cncs1", "electron_affinity_kj_per_mol": 129.1}
{"radical": "O=C(O)[CH]c1cncs1", "anion": "O=C(O)[CH-]c1cncs1", "electron_affinity_kj_per_mol": 211.7}
{"radical": "[O]CCc1cncs1", "anion": "[O-]CCc1cncs1", "electron_affinity_kj_per_mol": 238.1}
{"radical": "[O]Cc1cncs1", "anion": "[O-]Cc1cncs1", "electron_affinity_kj_per_mol": 239.0}
{"radical": "[O]B(O)c1cncs1", "anion": "[O-]B(O)c1cncs1", "electron_affinity_kj_per_mol": 350.6}
{"radical": "[O]C(=O)Cc1cncs1", "anion": "O=C([O-])Cc1cncs1", "electron_affinity_kj_per_mol": 376.8}